Geometry, calculated (gas phase, Å, at the energy minimum):

**C[C@@H]1[C@@H]2[C@@H]1[C@@H](Cl)CS[C@H]2C#N, C8H10ClNS**

Rotational constants (GHz): 1.193, 0.641, 0.494

21
C8H10ClNS
C 1.093 1.111 2.072
C -1.111 0.454 -1.842
H 0.555 1.606 2.879
N 2.567 -2.525 -1.802
Cl -0.858 2.687 -0.326
C 1.576 -2.186 -1.310
H 1.065 0.289 -0.433
C -0.842 0.047 0.554
H -1.536 -0.773 0.709
C -1.455 1.002 -0.433
C 0.341 -1.734 -0.674
H -2.531 1.068 -0.294
S -0.975 -1.368 -1.956
H 1.283 1.847 1.295
H 2.049 0.761 2.460
C 0.297 -0.051 1.544
H -1.887 0.703 -2.565
H -0.183 0.904 -2.185
H -0.061 -2.541 -0.061
C 0.493 -0.460 0.106
H 0.121 -0.840 2.264

**C[C@@H]1[C@@H]2[C@H]1[C@@H](Cl)CS[C@@H]2C#N, C8H10ClNS**

Rotational constants (GHz): 1.302, 0.602, 0.449

21
C8H10ClNS
C 1.507 -1.304 -1.726
C -0.449 -0.789 -0.098
Cl -1.085 3.007 -1.318
C -0.169 -1.938 2.039
C -0.755 -0.767 1.384
N 0.307 -2.868 2.535
C 0.923 -0.481 -0.611
H 1.949 -2.222 -1.341
H -1.835 -0.802 1.540
H 2.279 -0.750 -2.259
H -0.802 2.877 1.567
H 1.619 -0.148 0.151
H -1.966 1.665 1.017
C -0.223 1.853 -0.239
H 0.786 2.249 -0.149
C -0.202 0.481 -0.886
H -0.588 0.467 -1.895
S -0.134 0.715 2.242
H 0.734 -1.577 -2.444
C -0.904 1.893 1.114
H -0.994 -1.563 -0.624

**C[C@@H]1[C@H]2[C@H]1[C@@H](C#N)SC[C@@H]2Cl, C8H10ClNS**

Rotational constants (GHz): 1.276, 0.586, 0.423

21
C8H10ClNS
H -0.818 -2.211 1.202
H -0.562 0.097 1.221
C -0.686 0.276 0.158
H 3.022 1.018 0.650
H -1.291 -3.104 -0.240
C -1.632 2.554 0.561
H -0.669 1.964 -1.195
H -1.627 -0.916 -1.482
Cl 2.833 -1.627 -0.664
C -1.081 -0.995 -0.551
C -0.627 1.747 -0.129
N -2.438 3.172 1.114
H -2.482 -2.124 0.623
C 2.148 0.896 0.012
H 2.447 1.090 -1.017
H 1.474 -0.887 1.099
C 1.604 -0.544 0.077
C 0.323 -0.466 -0.675
S 1.024 2.237 0.576
H 0.479 -0.003 -1.646
C -1.441 -2.176 0.308

**CCCC(=O)C(=O)CCN, C7H13NO2**

Rotational constants (GHz): 1.989, 0.869, 0.737

23
C7H13NO2
H 1.667 -2.055 -0.663
C -0.277 2.189 1.809
H -2.229 -0.644 1.288
O -1.518 -1.867 -1.028
H 1.913 0.480 -1.030
H 0.686 -2.904 -1.884
C -1.441 0.075 1.050
O 0.795 -0.789 1.246
C -1.158 1.013 2.211
H -0.751 2.777 1.023
C 0.850 -1.956 -1.377
H -2.108 1.383 2.599
H 0.374 -0.839 -3.140
H -1.802 0.616 0.172
C -0.408 -1.568 -0.648
H 1.309 1.188 -2.367
H 0.686 1.842 1.437
C 1.164 -0.858 -2.390
C -0.245 -0.730 0.627
H -0.092 2.847 2.657
N 1.161 0.437 -1.708
H -0.680 0.453 3.015
H 2.103 -1.091 -2.900

**CO[C@@](O)(CO)CCN, C5H13NO3**

Rotational constants (GHz): 2.331, 1.171, 1.025

22
C5H13NO3
H 0.454 -0.173 -1.923
N -0.788 2.504 -0.243
O 0.491 0.621 1.318
H 0.624 -2.457 -0.679
H 2.539 -0.596 0.112
H -1.046 -0.985 2.252
C 0.421 0.547 -1.106
H -0.088 3.203 -0.460
H -0.803 1.859 -2.286
H -1.678 2.982 -0.220
H 1.339 1.137 -1.152
C -0.790 1.451 -1.272
H -0.038 1.409 1.091
C 0.430 -0.221 0.211
O 1.551 -2.200 -0.639
H -2.055 -2.092 1.291
H -1.694 0.860 -1.140
C -1.060 -1.672 1.409
O -0.770 -0.995 0.194
H 1.686 -1.542 1.332
H -0.354 -2.484 1.599
C 1.628 -1.157 0.310